Tautomeric equilibria, calculated (gas phase, 298.15 K, ±0.4 kcal/mol)

| tautomer A | tautomer B | ΔH (A to B) (kcal/mol) | ΔG (A to B) (kcal/mol) |
| --- | --- | --- | --- |
| NC(=O)CCCCBr | NC(O)=CCCCBr | 22.5 | 23.4 |
| NC(=O)CCCCBr | N=C(O)CCCCBr | 11.9 | 12.3 |